# Calculated reaction enthalpies from bond strengths (gas phase, 298.15 K, bond dissociation enthalpies in kcal/mol, from a machine-learned potential, ±0.6 kcal/mol)

CC=Cc1cccc(C(C)(C)C)c1 + OO -> CC(C)(C)c1cccc(O)c1 + CC=CO; broken C-C in CC=Cc1cccc(C(C)(C)C)c1 116.3, O-O in OO 50.1; formed C-O in CC(C)(C)c1cccc(O)c1 111.2, C-O in CC=CO 108.8; ΔH 166.4 - 220.0 = -53.6 kcal/mol